# Calculated electron affinities of radicals (isolated molecules, 298.15 K, ±0.6 kcal/mol)

radical: anion; electron affinity (kcal/mol)
C#Cc1cccc(C(=O)[CH]C2CC2)c1: C#Cc1cccc(C(=O)[CH-]C2CC2)c1; 46.2
C#Cc1cccc(C(=O)[CH]C(C)C)c1: C#Cc1cccc(C(=O)[CH-]C(C)C)c1; 50.0
C#Cc1cccc(C(=O)CC([CH2])=O)c1: C#Cc1cccc(C(=O)CC([CH2-])=O)c1; 55.5
C#Cc1cccc(C(=O)[CH]Br)c1: C#Cc1cccc(C(=O)[CH-]Br)c1; 57.6
C#Cc1cccc(C(=O)[CH]C(C)=O)c1: C#Cc1cccc(C(=O)[CH-]C(C)=O)c1; 71.1
C#Cc1cccc(C(=O)[CH]C(N)=O)c1: C#Cc1cccc(C(=O)[CH-]C(N)=O)c1; 71.3
C#Cc1cccc(C(=O)CC([NH])=O)c1: C#Cc1cccc(C(=O)CC([NH-])=O)c1; 77.2
[C]#Cc1cccc(C(=O)CC(C)C)c1: [C-]#Cc1cccc(C(=O)CC(C)C)c1; 79.0
[C]#Cc1cccc(C(=O)CC2CC2)c1: [C-]#Cc1cccc(C(=O)CC2CC2)c1; 79.1
C#Cc1cccc(C(=O)[CH]C(=O)O)c1: C#Cc1cccc(C(=O)[CH-]C(=O)O)c1; 80.8
[C]#Cc1cccc(C(=O)CC(C)=O)c1: [C-]#Cc1cccc(C(=O)CC(C)=O)c1; 81.9
[C]#Cc1cccc(C(=O)CBr)c1: [C-]#Cc1cccc(C(=O)CBr)c1; 82.0
[C]#Cc1cccc(C(=O)CC(N)=O)c1: [C-]#Cc1cccc(C(=O)CC(N)=O)c1; 82.5
[C]#Cc1cccc(C(=O)CC(=O)O)c1: [C-]#Cc1cccc(C(=O)CC(=O)O)c1; 87.1
C#Cc1cccc(C(=O)CC([O])=O)c1: C#Cc1cccc(C(=O)CC(=O)[O-])c1; 91.8